Computed conformers (isolated molecules, atoms numbered as in the SMILES, hydrogens last, from a machine-learned potential, ±0.1 kcal/mol)

NN(CCC[C@@H]1CCCCCO1)[C@@]12CCCCC[C@H]1[C@@H](S)C2

conformer: shape, ΔE (kcal/mol)
1: H23-N1-N2-C3 -81°; N1-N2-C3-C4 62°; N2-C3-C4-C5 173°; C3-C4-C5-C6 58°; C4-C5-C6-C7 172°, 0.00
2: H23-N1-N2-C3 -80°; N1-N2-C3-C4 67°; N2-C3-C4-C5 166°; C3-C4-C5-C6 -89°; C4-C5-C6-C7 178°, 2.20
3: H23-N1-N2-C3 34°; N1-N2-C3-C4 62°; N2-C3-C4-C5 56°; C3-C4-C5-C6 175°; C4-C5-C6-C7 -68°, 3.12
4: H23-N1-N2-C3 96°; N1-N2-C3-C4 -72°; N2-C3-C4-C5 178°; C3-C4-C5-C6 -57°; C4-C5-C6-C7 -58°, 3.90
5: H23-N1-N2-C3 86°; N1-N2-C3-C4 -64°; N2-C3-C4-C5 -86°; C3-C4-C5-C6 180°; C4-C5-C6-C7 -74°, 4.40

C/[N+]([O-])=C/c1ccco1

1: N2-C4-C5-C6 0°, 0.00
2: N2-C4-C5-C6 180°, 5.64

CS(=O)(=O)[C@@H]1[C@@H]2CC[C@H](Br)C[C@H]21

1: C1-S2-C5-C6 -76°, 0.00
2: C1-S2-C5-C6 151°, 0.11

CS(=O)(=O)[C@@H]1[C@H]2CC[C@H](Br)C[C@@H]21

1: C1-S2-C5-C6 -79°, 0.00
2: C1-S2-C5-C6 146°, 0.19
3: C1-S2-C5-C6 53°, 3.44